**Computed tautomers (gas phase, 298.15 K, ±0.03 eV)**

| tautomer A | tautomer B | ΔH (A to B) (eV) | ΔG (A to B) (eV) |
| --- | --- | --- | --- |
| Brc1cnc(Cc2ccccc2)nc1 | BrC1=CNC(=Cc2ccccc2)N=C1 | 0.877 | 0.871 |
| Cc1cccc(C(=O)Nc2ccccc2)c1 | Cc1cccc(C(O)=Nc2ccccc2)c1 | 0.437 | 0.429 |
| COC1CCC(c2ccc(Cl)cc2)C1=O | COC1=C(O)C(c2ccc(Cl)cc2)CC1 | 0.369 | 0.349 |
| COC1CCC(c2ccc(Cl)cc2)C1=O | COC1CCC(c2ccc(Cl)cc2)=C1O | 0.117 | 0.116 |
| NC(OCC(=O)OC1Cc2ccccc21)c1nn[nH]n1 | NC(OCC(=O)OC1Cc2ccccc21)c1nnn[nH]1 | -0.095 | -0.098 |
| NC(OCC(=O)OC1Cc2ccccc21)c1nn[nH]n1 | NC(OC=C(O)OC1Cc2ccccc21)c1nnn[nH]1 | 1.014 | 1.016 |
| NC(OCC(=O)OC1Cc2ccccc21)c1nn[nH]n1 | NC(OC=C(O)OC1Cc2ccccc21)c1nn[nH]n1 | 1.080 | 1.071 |